## Computed geometry and vibrations (isolated molecules, Å, at the energy minimum)

### CN[C@@]1(C#N)CC[C@@H](C(N)=O)C1, C8H13N3O

Harmonic vibrations (cm^-1): 51, 90, 110, 126, 150, 177, 224, 267, 279, 303, 374, 387, 402, 434, 509, 552, 557, 605, 649, 690, 752, 776, 801, 850, 854, 916, 968, 998, 1007, 1040, 1078, 1099, 1106, 1126, 1148, 1173, 1180, 1238, 1251, 1299, 1305, 1315, 1334, 1358, 1367, 1386, 1464, 1479, 1490, 1502, 1511, 1514, 1531, 1636, 1760, 2275, 3020, 3059, 3076, 3078, 3103, 3106, 3112, 3129, 3134, 3137, 3494, 3519, 3696
Zero-point energy: 559 kJ/mol
Entropy at 298.15 K (vibrations below 60 cm^-1 counted as 60): 446.6 J/(mol K)
Rotational constants (GHz): 1.699, 0.658, 0.573

25
CN[C@@]1(C#N)CC[C@@H](C(N)=O)C1 C8H13N3O
O 2.2036 -1.2393 2.5884
C 0.8568 0.5804 -1.5635
H -0.6467 -1.5789 0.5086
H 0.4675 0.3903 3.3282
H 0.7092 1.5942 -1.9354
N 0.4528 0.1772 2.3479
H -2.8360 1.3722 0.9080
H -2.3102 -0.2994 1.0464
H 1.6767 1.3475 0.2818
C 1.4284 -0.8197 0.3582
C 1.4134 -0.6558 1.8693
C 0.0669 -1.2475 -0.2425
H -0.1013 0.7269 1.7064
H 0.2132 -2.0715 -0.9392
C -2.4090 0.5373 0.3576
C -1.3470 -0.4263 -2.1282
H -1.1707 1.8154 -0.6251
N -2.0839 -0.7098 -2.9742
C 1.8136 0.4907 -0.3752
H 1.2092 -0.0326 -2.3932
H -3.0981 0.2526 -0.4422
C -0.4434 -0.0282 -1.0274
N -1.0883 0.9347 -0.1326
H 2.8543 0.4811 -0.6900
H 2.1692 -1.5913 0.1681

### CN[C@@]1(C#N)CC[C@H](C(N)=O)C1, C8H13N3O

Harmonic vibrations (cm^-1): 29, 36, 83, 118, 147, 147, 170, 213, 253, 278, 299, 345, 387, 434, 502, 553, 587, 592, 632, 659, 716, 773, 775, 826, 870, 932, 962, 1000, 1018, 1044, 1067, 1093, 1108, 1118, 1143, 1168, 1195, 1235, 1257, 1271, 1285, 1314, 1331, 1352, 1362, 1432, 1461, 1482, 1488, 1493, 1510, 1515, 1531, 1627, 1763, 2273, 3004, 3065, 3073, 3076, 3083, 3098, 3123, 3124, 3135, 3138, 3525, 3611, 3755
Zero-point energy: 557 kJ/mol
Entropy at 298.15 K (vibrations below 60 cm^-1 counted as 60): 463.2 J/(mol K)
Rotational constants (GHz): 1.839, 0.573, 0.504

25
CN[C@@]1(C#N)CC[C@H](C(N)=O)C1 C8H13N3O
C -2.4669 0.6509 -0.8414
H -1.5251 -1.6820 -0.7966
O -2.3363 0.8305 -2.0377
H -0.7783 -1.6449 0.8013
H 3.4683 -0.5410 0.9777
H 2.3041 -1.8455 1.2632
N -3.6822 0.6667 -0.2357
C -0.8355 -1.1345 -0.1568
H 0.4723 -0.8869 -1.8664
C -1.2927 0.3364 0.0645
H -0.1667 1.5388 -1.3234
C -0.0739 1.2016 -0.2917
N 3.2436 1.1370 -1.4617
C 2.2946 0.7501 -0.9238
C 1.1203 0.2512 -0.1741
N 1.4251 0.0577 1.2386
H 2.7615 -0.7865 2.5857
H 1.5982 0.9656 1.6510
H 1.1784 -1.9025 -0.6096
H -3.7826 0.5218 0.7492
C 2.5575 -0.8188 1.5185
H -4.4978 0.8131 -0.8014
H -1.5740 0.4800 1.1064
H 0.0362 2.0729 0.3534
C 0.5520 -1.0317 -0.7893

### C[Si](C)(C)/N=C/C=C\C1CCC1, C10H19NSi

Harmonic vibrations (cm^-1): 21, 33, 53, 75, 122, 143, 149, 160, 165, 173, 196, 206, 216, 228, 306, 324, 336, 405, 488, 552, 626, 648, 674, 693, 705, 763, 767, 778, 786, 804, 806, 864, 864, 898, 913, 939, 951, 978, 987, 1018, 1039, 1066, 1105, 1189, 1206, 1236, 1256, 1258, 1272, 1277, 1283, 1285, 1288, 1293, 1341, 1396, 1447, 1456, 1460, 1460, 1468, 1470, 1478, 1482, 1492, 1517, 1662, 1693, 2993, 3024, 3030, 3031, 3056, 3059, 3070, 3088, 3106, 3107, 3112, 3114, 3118, 3119, 3121, 3121, 3127, 3136, 3180
Zero-point energy: 702 kJ/mol
Entropy at 298.15 K (vibrations below 60 cm^-1 counted as 60): 528.0 J/(mol K)
Rotational constants (GHz): 1.740, 0.280, 0.272

31
C[Si](C)(C)/N=C/C=C\C1CCC1 C10H19NSi
C 0.3375 3.8992 -0.0640
H 2.5292 2.3068 0.8402
C 0.7091 -0.4787 -0.0614
H -1.5619 4.3298 0.9315
N 0.9397 -1.6952 -0.3628
Si -0.3076 -2.8486 -0.7672
H -0.0827 -2.5604 -3.2106
C 0.0111 -3.3970 -2.5172
C -0.1214 -4.2728 0.4161
C 0.3751 2.5256 0.6566
H -0.2691 -3.9476 1.4465
C -2.0253 -2.1201 -0.6279
H -0.0853 3.9315 -1.0654
H -2.7731 -2.8728 -0.8837
C 1.7892 0.4435 0.2819
C 1.6345 1.7408 0.5948
H -0.6963 -4.1691 -2.8238
H 1.3330 4.3439 -0.0806
H 0.9802 3.5766 2.4739
H 1.0189 -3.8010 -2.6145
H 2.7787 0.0043 0.2775
H 0.8781 -4.7016 0.3407
H -0.6035 2.8043 2.6853
H -0.3011 5.4642 1.4457
C 0.0571 3.2888 1.9701
H -0.4923 1.9380 0.3607
H -0.8463 -5.0600 0.2034
H -0.3076 -0.0659 -0.0393
C -0.4949 4.4474 1.1138
H -2.2381 -1.7770 0.3859
H -2.1648 -1.2767 -1.3064